Calculated conformers of O=C(N[C@H]1CCCCN1)[C@@]1(/C=N/O)CN[C@@H]2CCN[C@H]2C1 (gas phase, atoms numbered as in the SMILES, hydrogens last, machine-learned potential, ±0.1 kcal/mol)

conformer: shape | ΔE (kcal/mol)
- 1: O1-C2-N3-C4 4°; C2-N3-C4-C5 -70°; O1-C2-C10-C11 -132°; C2-C10-C11-N12 -73°; C11-N12-O13-H34 178°; N3 on C4 equatorial; C2 on C10 equatorial; C11 on C10 axial; C17 on C16 equatorial; N19 on C20 equatorial; hydrogen bond N3-H···N12 2.16 Å; hydrogen bond N9-H···O1 2.25 Å | 0.00
- 2: O1-C2-N3-C4 5°; C2-N3-C4-C5 -70°; O1-C2-C10-C11 -130°; C2-C10-C11-N12 -75°; C11-N12-O13-H34 177°; N3 on C4 equatorial; C2 on C10 equatorial; C11 on C10 axial; C17 on C16 equatorial; N19 on C20 equatorial; hydrogen bond N3-H···N12 2.18 Å; hydrogen bond N9-H···O1 2.26 Å | 0.03
- 3: O1-C2-N3-C4 -8°; C2-N3-C4-C5 70°; O1-C2-C10-C11 136°; C2-C10-C11-N12 103°; C11-N12-O13-H34 -179°; N3 on C4 equatorial; C2 on C10 equatorial; C11 on C10 axial; C17 on C16 equatorial; N19 on C20 equatorial | 0.20
- 4: O1-C2-N3-C4 -4°; C2-N3-C4-C5 135°; O1-C2-C10-C11 140°; C2-C10-C11-N12 105°; C11-N12-O13-H34 -177°; N3 on C4 equatorial; C2 on C10 equatorial; C11 on C10 axial; C17 on C16 equatorial; N19 on C20 equatorial | 0.93
- 5: O1-C2-N3-C4 -10°; C2-N3-C4-C5 72°; O1-C2-C10-C11 -14°; C2-C10-C11-N12 124°; C11-N12-O13-H34 177°; N3 on C4 equatorial; C2 on C10 equatorial; C11 on C10 axial; C17 on C16 equatorial; N19 on C20 equatorial | 2.80